Bond dissociation enthalpies, calculated (isolated molecules, 298.15 K, some bonds left out, from a machine-learned potential, ±2 kJ/mol)

CS(=O)(=O)CC(CC=O)c1ccncc1

bond	radicals formed	bond dissociation enthalpy (kJ/mol)
C-H	CS(=O)(=O)CC(CC=O)c1[c]cncc1 + [H]	473.1
C-H	CS(=O)(=O)CC(CC=O)c1c[c]ncc1 + [H]	449.3
C-H	[CH2]S(=O)(=O)CC(CC=O)c1ccncc1 + [H]	437.9
C-H	CS(=O)(=O)[CH]C(CC=O)c1ccncc1 + [H]	418.4
C-C	CS(=O)(=O)C[CH]CC=O + [c]1ccncc1	415.7
C-H	CS(=O)(=O)CC([CH]C=O)c1ccncc1 + [H]	384.9
C-H	CS(=O)(=O)CC(C[C]=O)c1ccncc1 + [H]	379.2
C-H	CS(=O)(=O)C[C](CC=O)c1ccncc1 + [H]	363.2
C-C	[CH2]C(CS(C)(=O)=O)c1ccncc1 + [CH]=O	349.5
C-C	[CH2]S(C)(=O)=O + O=CC[CH]c1ccncc1	337.5
C-S	C[S](=O)=O + [CH2]C(CC=O)c1ccncc1	302.6
C-S	[CH3] + O=CCC(C[S](=O)=O)c1ccncc1	302.2
C-C	CS(=O)(=O)C[CH]c1ccncc1 + [CH2]C=O	293.1

CC(=O)OC=CC(=O)O

bond	radicals formed	bond dissociation enthalpy (kJ/mol)
C-H	CC(=O)OC=[C]C(=O)O + [H]	482.6
C-H	CC(=O)O[C]=CC(=O)O + [H]	480.3
O-H	CC(=O)OC=CC([O])=O + [H]	459.9
C-O	CC(=O)OC=C[C]=O + [OH]	452.5
C-C	[CH]=COC(C)=O + O=[C]O	449.8
C-O	CC([O])=O + [CH]=CC(=O)O	426.3
C-H	[CH2]C(=O)OC=CC(=O)O + [H]	411.3
C-C	[CH3] + O=[C]OC=CC(=O)O	399.4
C-O	C[C]=O + [O]C=CC(=O)O	323.1

COC(=O)CN=C(CP(C)C)OC

bond	radicals formed	bond dissociation enthalpy (kJ/mol)
C-O	C[O] + COC(CP(C)C)=NC[C]=O	416.4
C-H	[CH2]OC(=O)CN=C(CP(C)C)OC + [H]	416.1
C-H	[CH2]OC(CP(C)C)=NCC(=O)OC + [H]	414.7
C-H	[CH2]P(C)CC(=NCC(=O)OC)OC + [H]	409.4
C-O	COC(=O)CN=[C]CP(C)C + C[O]	402.4
C-C	CO[C]=NCC(=O)OC + [CH2]P(C)C	383.0
C-H	COC(=O)CN=C([CH]P(C)C)OC + [H]	379.2
C-O	[CH3] + COC(CP(C)C)=NCC([O])=O	366.3
C-H	COC(=O)[CH]N=C(CP(C)C)OC + [H]	353.8
C-C	CO[C]=O + [CH2]N=C(CP(C)C)OC	343.0
C-N	[CH2]C(=O)OC + COC(=[N])CP(C)C	316.5
C-P	COC(=O)CN=C(C[P]C)OC + [CH3]	310.8
C-O	COC(=O)CN=C([O])CP(C)C + [CH3]	303.6
C-P	[CH2]C(=NCC(=O)OC)OC + C[P]C	287.2

[SiH3]COCOCC1CC1

bond	radicals formed	bond dissociation enthalpy (kJ/mol)
C-H	[SiH3]COCOCC1[CH]C1 + [H]	453.5
C-H	[SiH3]COCOC[C]1CC1 + [H]	449.8
C-H	[SiH3]CO[CH]OCC1CC1 + [H]	404.7
C-C	[CH2]OCOC[SiH3] + [CH]1CC1	402.1
C-H	[SiH3]COCO[CH]C1CC1 + [H]	393.5
Si-H	[SiH2]COCOCC1CC1 + [H]	386.1
C-H	[SiH3][CH]OCOCC1CC1 + [H]	377.4
C-O	[CH2]OC[SiH3] + [O]CC1CC1	369.7
C-O	[O]COC[SiH3] + [CH2]C1CC1	344.2
C-O	[O]C[SiH3] + [CH2]OCC1CC1	340.2
C-Si	[SiH3] + [CH2]OCOCC1CC1	330.6
C-O	[CH2][SiH3] + [O]COCC1CC1	326.1

COC1CCCC(c2ccccc2)O1

bond	radicals formed	bond dissociation enthalpy (kJ/mol)
C-H	COC1CCCC(c2cc[c]cc2)O1 + [H]	472.0
C-H	COC1CCCC(c2c[c]ccc2)O1 + [H]	471.0
C-H	COC1CCCC(c2[c]cccc2)O1 + [H]	471.0
C-C	COC1CCC[CH]O1 + [c]1ccccc1	423.8
C-H	COC1[CH]CCC(c2ccccc2)O1 + [H]	423.7
C-H	COC1CC[CH]C(c2ccccc2)O1 + [H]	421.8
C-H	COC1C[CH]CC(c2ccccc2)O1 + [H]	416.5
C-H	[CH2]OC1CCCC(c2ccccc2)O1 + [H]	405.6
C-H	CO[C]1CCCC(c2ccccc2)O1 + [H]	400.5
C-O	C[O] + [CH]1CCCC(c2ccccc2)O1	382.1
C-H	COC1CCC[C](c2ccccc2)O1 + [H]	356.6
C-O	[CH3] + [O]C1CCCC(c2ccccc2)O1	354.6

ON=Cc1ncncn1

bond	radicals formed	bond dissociation enthalpy (kJ/mol)
C-H	ON=Cc1n[c]ncn1 + [H]	452.7
C-C	[CH]=NO + [c]1ncncn1	444.5
O-H	[O]N=Cc1ncncn1 + [H]	341.9
N-O	[OH] + [N]=Cc1ncncn1	267.5